**Conformers (calculated, isolated molecules, atoms numbered as in the SMILES, hydrogens last, ±0.1 kcal/mol)**

CC(=O)OCOCOCC1CC1

| conformer | shape | relative energy (kcal/mol) |
| --- | --- | --- |
| 1 | C1-C2-O4-C5 -177°; C2-O4-C5-O6 84°; O4-C5-O6-C7 72°; C5-O6-C7-O8 69°; O6-C7-O8-C9 69° | 0.00 |
| 2 | C1-C2-O4-C5 -170°; C2-O4-C5-O6 69°; O4-C5-O6-C7 46°; C5-O6-C7-O8 -87°; O6-C7-O8-C9 -68° | 0.14 |
| 3 | C1-C2-O4-C5 -180°; C2-O4-C5-O6 -178°; O4-C5-O6-C7 74°; C5-O6-C7-O8 66°; O6-C7-O8-C9 62° | 0.44 |
| 4 | C1-C2-O4-C5 178°; C2-O4-C5-O6 176°; O4-C5-O6-C7 73°; C5-O6-C7-O8 62°; O6-C7-O8-C9 69° | 0.70 |
| 5 | C1-C2-O4-C5 -170°; C2-O4-C5-O6 70°; O4-C5-O6-C7 48°; C5-O6-C7-O8 -88°; O6-C7-O8-C9 -65° | 1.38 |

CC(=O)OCOCOCCO

| conformer | shape | relative energy (kcal/mol) |
| --- | --- | --- |
| 1 | C1-C2-O4-C5 -177°; C2-O4-C5-O6 79°; O4-C5-O6-C7 -120°; C5-O6-C7-O8 -71°; O6-C7-O8-C9 -80°; hydrogen bond O11-H···O6 1.88 Å | 0.00 |
| 2 | C1-C2-O4-C5 180°; C2-O4-C5-O6 -78°; O4-C5-O6-C7 120°; C5-O6-C7-O8 71°; O6-C7-O8-C9 67° | 0.54 |
| 3 | C1-C2-O4-C5 172°; C2-O4-C5-O6 -68°; O4-C5-O6-C7 -46°; C5-O6-C7-O8 87°; O6-C7-O8-C9 64° | 2.69 |
| 4 | C1-C2-O4-C5 -180°; C2-O4-C5-O6 178°; O4-C5-O6-C7 73°; C5-O6-C7-O8 67°; O6-C7-O8-C9 73° | 3.24 |
| 5 | C1-C2-O4-C5 180°; C2-O4-C5-O6 180°; O4-C5-O6-C7 75°; C5-O6-C7-O8 68°; O6-C7-O8-C9 69° | 3.57 |

CC(=O)OCOCOCCc1ccccc1

| conformer | shape | relative energy (kcal/mol) |
| --- | --- | --- |
| 1 | C1-C2-O4-C5 177°; C2-O4-C5-O6 -78°; O4-C5-O6-C7 122°; C5-O6-C7-O8 68°; O6-C7-O8-C9 67° | 0.00 |
| 2 | C1-C2-O4-C5 -178°; C2-O4-C5-O6 80°; O4-C5-O6-C7 -118°; C5-O6-C7-O8 -71°; O6-C7-O8-C9 -68° | 1.82 |
| 3 | C1-C2-O4-C5 178°; C2-O4-C5-O6 -82°; O4-C5-O6-C7 -86°; C5-O6-C7-O8 65°; O6-C7-O8-C9 66° | 2.31 |
| 4 | C1-C2-O4-C5 -175°; C2-O4-C5-O6 86°; O4-C5-O6-C7 74°; C5-O6-C7-O8 67°; O6-C7-O8-C9 72° | 2.36 |
| 5 | C1-C2-O4-C5 -178°; C2-O4-C5-O6 -179°; O4-C5-O6-C7 -160°; C5-O6-C7-O8 69°; O6-C7-O8-C9 70° | 2.77 |

CC(=O)OCOCOCOC(C)=O

| conformer | shape | relative energy (kcal/mol) |
| --- | --- | --- |
| 1 | C1-C2-O4-C5 177°; C2-O4-C5-O6 -98°; O4-C5-O6-C7 74°; C5-O6-C7-O8 -82°; O6-C7-O8-C9 -75° | 0.00 |
| 2 | C1-C2-O4-C5 175°; C2-O4-C5-O6 -91°; O4-C5-O6-C7 92°; C5-O6-C7-O8 178°; O6-C7-O8-C9 87° | 1.39 |
| 3 | C1-C2-O4-C5 175°; C2-O4-C5-O6 -88°; O4-C5-O6-C7 -69°; C5-O6-C7-O8 -158°; O6-C7-O8-C9 81° | 2.59 |
| 4 | C1-C2-O4-C5 -179°; C2-O4-C5-O6 -177°; O4-C5-O6-C7 91°; C5-O6-C7-O8 -64°; O6-C7-O8-C9 -64° | 3.28 |
| 5 | C1-C2-O4-C5 180°; C2-O4-C5-O6 174°; O4-C5-O6-C7 73°; C5-O6-C7-O8 66°; O6-C7-O8-C9 66° | 3.60 |

CC(=O)OCOCOCP(C)C

| conformer | shape | relative energy (kcal/mol) |
| --- | --- | --- |
| 1 | C1-C2-O4-C5 180°; C2-O4-C5-O6 180°; O4-C5-O6-C7 -72°; C5-O6-C7-O8 -64°; O6-C7-O8-C9 -68° | 0.00 |
| 2 | C1-C2-O4-C5 -179°; C2-O4-C5-O6 -75°; O4-C5-O6-C7 -61°; C5-O6-C7-O8 90°; O6-C7-O8-C9 66° | 0.14 |
| 3 | C1-C2-O4-C5 175°; C2-O4-C5-O6 179°; O4-C5-O6-C7 -95°; C5-O6-C7-O8 63°; O6-C7-O8-C9 67° | 0.38 |
| 4 | C1-C2-O4-C5 178°; C2-O4-C5-O6 -79°; O4-C5-O6-C7 119°; C5-O6-C7-O8 70°; O6-C7-O8-C9 68° | 0.80 |
| 5 | C1-C2-O4-C5 180°; C2-O4-C5-O6 176°; O4-C5-O6-C7 75°; C5-O6-C7-O8 70°; O6-C7-O8-C9 69° | 1.52 |

CC(=O)OCOCOCS(C)(=O)=O

| conformer | shape | relative energy (kcal/mol) |
| --- | --- | --- |
| 1 | C1-C2-O4-C5 176°; C2-O4-C5-O6 -144°; O4-C5-O6-C7 75°; C5-O6-C7-O8 -130°; O6-C7-O8-C9 63° | 0.00 |
| 2 | C1-C2-O4-C5 180°; C2-O4-C5-O6 179°; O4-C5-O6-C7 73°; C5-O6-C7-O8 69°; O6-C7-O8-C9 69° | 0.50 |
| 3 | C1-C2-O4-C5 -177°; C2-O4-C5-O6 76°; O4-C5-O6-C7 72°; C5-O6-C7-O8 -176°; O6-C7-O8-C9 104° | 0.81 |
| 4 | C1-C2-O4-C5 -173°; C2-O4-C5-O6 97°; O4-C5-O6-C7 -77°; C5-O6-C7-O8 83°; O6-C7-O8-C9 102° | 1.96 |
| 5 | C1-C2-O4-C5 -178°; C2-O4-C5-O6 180°; O4-C5-O6-C7 63°; C5-O6-C7-O8 61°; O6-C7-O8-C9 -111° | 2.51 |